Isomers of C8H6F6O, calculated (isolated molecules, 298.15 K, ±0.011 eV):

isomer,enthalpy above the lowest of these (eV)
FC(F)(F)O[C@H]1C=C[C@@H](C(F)(F)F)C=C1,0.022
FC(F)(F)O[C@H]1C=C[C@H](C(F)(F)F)C=C1,0.000